# Computed interaction energies (gas phase, molecules kept rigid in the shapes that they have in contact, zero with the same shapes far apart, ±0.1 kcal/mol)

## CNC(C)=O (N-methylacetamide) and Clc1ccccc1 (chlorobenzene), H···Cl

| distance (Å) | energy (kcal/mol) |
| --- | --- |
| 2.61 | -2.7 |
| 2.81 | -4.3 |
| 3.01 | -4.7 |
| 3.21 | -4.5 |
| 3.41 | -4.0 |
| 3.71 | -3.2 |
| 4.01 | -2.5 |
| 4.51 | -1.6 |
| 5.01 | -1.0 |
| 6.01 | -0.4 |
| 7.01 | -0.2 |
| 9.01 | 0.0 |

## O[C@@H](F)S and N#Cc1ccccc1 (benzonitrile), H···N

| distance (Å) | energy (kcal/mol) |
| --- | --- |
| 1.51 | -3.1 |
| 1.71 | -7.4 |
| 1.91 | -8.4 |
| 2.11 | -7.9 |
| 2.31 | -6.9 |
| 2.61 | -5.3 |
| 2.91 | -3.9 |
| 3.41 | -2.4 |
| 3.91 | -1.5 |
| 4.91 | -0.7 |
| 5.91 | -0.3 |
| 7.91 | -0.1 |

## Fc1ccc[nH]1 and c1cc[nH]c1 (pyrrole), N···C

| distance (Å) | energy (kcal/mol) |
| --- | --- |
| 2.88 | -4.0 |
| 3.08 | -6.7 |
| 3.28 | -7.3 |
| 3.48 | -6.9 |
| 3.68 | -6.2 |
| 3.98 | -4.9 |
| 4.28 | -3.9 |
| 4.78 | -2.5 |
| 5.28 | -1.7 |
| 6.28 | -0.8 |
| 7.28 | -0.4 |
| 9.28 | -0.2 |

## NCCBr and c1ccccc1 (benzene), Br···C

| distance (Å) | energy (kcal/mol) |
| --- | --- |
| 3.51 | -2.0 |
| 3.71 | -3.8 |
| 3.91 | -4.1 |
| 4.11 | -3.9 |
| 4.31 | -3.5 |
| 4.61 | -2.7 |
| 4.91 | -2.0 |
| 5.41 | -1.2 |
| 5.91 | -0.8 |
| 6.91 | -0.3 |
| 7.91 | -0.2 |
| 9.91 | -0.1 |